**Effects of one substituent, calculated (isolated molecules, 298.15 K, machine-learned potential, ±2 kJ/mol)**

Bond dissociation enthalpy

substituent: molecule; product; bond dissociation enthalpy (kJ/mol)
- ethynyl: C#CCC(N)CSC; C#C[CH2] + CSC[CH]N; 297.0
- dimethylamino: CSCC(N)CN(C)C; CSC[CH]N + [CH2]N(C)C; 304.5
- carboxy: CSCC(N)CC(=O)O; CSC[CH]N + [CH2]C(=O)O; 330.5
- methoxycarbonyl: COC(=O)CC(N)CSC; [CH2]C(=O)OC + CSC[CH]N; 330.9
- isopropyl: CSCC(N)CC(C)C; CSC[CH]N + [CH2]C(C)C; 338.6
- acetoxy: CSCC(N)COC(C)=O; CSC[CH]N + [CH2]OC(C)=O; 340.6
- fluoro: CSCC(N)CF; CSC[CH]N + [CH2]F; 350.0
- methylsulfonyl: CSCC(N)CS(C)(=O)=O; CSC[CH]N + [CH2]S(C)(=O)=O; 354.6

Deprotonation enthalpy

substituent: molecule; product; deprotonation enthalpy (kJ/mol)
- nitro: O=[N+]([O-])CCCCCF; O=[N+]([O-])[CH-]CCCCF; 1464.2
- acetyl: CC(=O)CCCCCF; CC(=O)[CH-]CCCCF; 1503.8
- formyl: O=CCCCCCF; O=C[CH-]CCCCF; 1507.2
- carboxy: O=C(O)CCCCCF; O=C(O)[CH-]CCCCF; 1523.4
- methoxycarbonyl: COC(=O)CCCCCF; COC(=O)[CH-]CCCCF; 1525.6
- methylsulfonyl: CS(=O)(=O)CCCCCF; CS(=O)(=O)[CH-]CCCCF; 1526.0
- carbamoyl: NC(=O)CCCCCF; NC(=O)[CH-]CCCCF; 1540.8
- cyano: N#CCCCCCF; N#C[CH-]CCCCF; 1553.7